Electron affinities of radicals (computed, isolated molecules, 298.15 K, ±2 kJ/mol)

radical: anion; electron affinity (kJ/mol)
[NH]c1nc(=O)[nH]cc1C1CC1: [NH-]c1nc(=O)[nH]cc1C1CC1; 305.3
NC1=NC(=O)[N]C=C1C1CC1: Nc1nc(=O)[n-]cc1C1CC1; 285.6
[NH]c1nc(=O)[nH]cc1C1CO1: [NH-]c1nc(=O)[nH]cc1C1CO1; 344.9
NC1=NC(=O)[N]C=C1C1CO1: Nc1nc(=O)[n-]cc1C1CO1; 302.2
[NH]c1nc(=O)[nH]cc1C=O: [NH-]c1nc(=O)[nH]cc1C=O; 347.3
NC1=NC(=O)[N]C=C1C=O: Nc1nc(=O)[n-]cc1C=O; 375.7
[NH]c1nc(=O)[nH]cc1CCl: [NH-]c1nc(=O)[nH]cc1CCl; 331.0
NC1=NC(=O)[N]C=C1CCl: Nc1nc(=O)[n-]cc1CCl; 329.8